Computed enthalpies of isomers (isolated molecules, 298.15 K, ±0.018 eV):

C4H9ClN2OS:

isomer	enthalpy above the lowest of these (eV)
CSCNC(=O)[C@@H](N)Cl	0.000
CS[C@@H](N)C(=O)NCCl	0.058

C7H10N2S2:

isomer	enthalpy above the lowest of these (eV)
NCSSCc1ccncc1	0.000
C1CCc2nsnc2CSC1	0.032
CCNC(=S)Nc1cccs1	0.033
c1nc2c(s1)CCCSCN2	0.225

C18H25N3O:

isomer	enthalpy above the lowest of these (eV)
Cc1ccccc1/N=N/[C@@H]1C[C@H]2C[C@@H](C)C[C@]23CNC[C@@H]3O1	0.000
Cc1ccccc1/N=N/[C@@H]1C[C@@H]2C[C@H](C)C[C@]23CNC[C@@H]3O1	0.155
Cc1ccccc1/N=N/[C@@H]1C[C@@H]2C[C@H](C)C[C@]23CNC[C@H]3O1	1.220
Cc1ccccc1/N=N/[C@@H]1C[C@H]2C[C@@H](C)C[C@@]23CNC[C@@H]3O1	1.305